## Conformers of c1cc2c(c(N[C@H]3CC[C@@]45CNCC[C@H]4CCC[C@H]5C3)c1)CCC2, computed (gas phase, atoms numbered as in the SMILES, hydrogens last, machine-learned potential, ±0.1 kcal/mol)

conformer: shape, relative energy (kcal/mol)
1: C4-C5-N6-C7 169°; C5-N6-C7-C8 85°; N6 on C7 axial; C11 on C10 axial; C15 on C10 equatorial; C18 on C19 axial; C9 on C10 axial; C19 on C10 equatorial; C16 on C15 equatorial; C9 on C10 axial; C11 on C10 equatorial; C14 on C15 equatorial; C20 on C19 equatorial, 0.00
2: C4-C5-N6-C7 -107°; C5-N6-C7-C8 77°; N6 on C7 axial; C11 on C10 axial; C15 on C10 equatorial; C18 on C19 axial; C9 on C10 axial; C19 on C10 equatorial; C16 on C15 equatorial; C9 on C10 axial; C11 on C10 equatorial; C14 on C15 equatorial; C20 on C19 equatorial, 3.82
3: C4-C5-N6-C7 -88°; C5-N6-C7-C8 160°; N6 on C7 axial; C11 on C10 axial; C15 on C10 equatorial; C18 on C19 axial; C9 on C10 axial; C19 on C10 equatorial; C16 on C15 equatorial; C9 on C10 axial; C11 on C10 equatorial; C14 on C15 equatorial; C20 on C19 equatorial, 3.91
4: C4-C5-N6-C7 157°; C5-N6-C7-C8 175°, 4.43
5: C4-C5-N6-C7 165°; C5-N6-C7-C8 -54°, 5.86